One bond to hydrogen stretched or pressed: calculated positions (Å) and forces (kcal/mol/Å, ±0.2); atoms in the order of the SMILES, hydrogens last

molecule	bond	relaxed length (Å)	length (Å)	force on H, away from its neighbour (kcal/mol/Å)	energy above the relaxed shape (kcal/mol)
C#CC/C=C/[C@@H](C=O)CC(=O)O	C6–H18	1.092	1.312	-89.3	12.0
C=C[C@@H]1CC[C@@H]1C(F)F	C6–H18	1.089	1.307	-90.5	12.1

C#CC/C=C/[C@@H](C=O)CC(=O)O

atom	x (Å)	y (Å)	z (Å)	Fx (kcal/mol/Å)	Fy (kcal/mol/Å)	Fz (kcal/mol/Å)
C1	-3.117	-2.264	-1.498	0.7	0.0	-0.1
C2	-1.940	-2.312	-1.750	-0.1	0.0	-0.1
C3	-0.511	-2.354	-2.047	-0.3	-0.1	0.6
C4	0.299	-1.289	-1.358	-1.4	-0.5	-0.5
C5	-0.185	-0.372	-0.522	7.1	-0.5	-1.1
C6	0.656	0.689	0.130	70.9	-12.8	-16.4
C7	0.272	2.023	-0.483	5.1	-0.2	-2.0
O8	-0.307	2.896	0.113	0.4	-1.6	0.6
C9	0.469	0.718	1.637	4.1	-1.4	-1.5
C10	1.406	1.693	2.293	1.2	0.5	-0.1
O11	2.383	2.172	1.779	0.2	0.5	0.8
O12	1.049	1.954	3.564	-1.0	-0.6	-0.1
H13	-4.156	-2.230	-1.285	-0.5	0.0	0.1
H14	-0.369	-2.267	-3.126	0.0	0.0	-0.3
H15	-0.117	-3.336	-1.772	-0.1	0.2	-0.1
H16	1.360	-1.303	-1.578	0.3	0.2	0.4
H17	-1.247	-0.357	-0.302	-0.5	0.5	0.5
H18	1.918	0.485	-0.164	-85.8	15.1	19.6
H19	0.529	2.134	-1.551	-0.5	-0.2	0.2
H20	-0.552	0.987	1.902	-0.2	0.2	-0.8
H21	0.666	-0.268	2.062	-0.1	0.3	0.0
H22	1.707	2.569	3.910	0.5	0.4	0.2

C=C[C@@H]1CC[C@@H]1C(F)F

atom	x (Å)	y (Å)	z (Å)	Fx (kcal/mol/Å)	Fy (kcal/mol/Å)	Fz (kcal/mol/Å)
C1	-0.066	0.287	-2.531	-0.9	0.1	0.2
C2	-0.751	0.619	-1.437	0.2	-0.6	-0.8
C3	-0.137	0.885	-0.104	-2.4	2.3	1.4
C4	1.348	0.557	0.157	-1.1	-1.5	0.3
C5	0.959	0.109	1.583	-1.6	1.2	2.7
C6	-0.510	-0.009	1.119	-53.5	29.8	48.5
C7	-0.872	-1.413	0.742	-6.2	1.4	5.0
F8	-0.850	-2.212	1.846	0.4	-0.1	-1.1
F9	-2.144	-1.457	0.256	1.1	-0.7	-0.5
H10	-0.567	0.119	-3.474	0.1	0.1	0.4
H11	1.010	0.183	-2.518	0.5	-0.1	0.0
H12	-1.829	0.713	-1.496	-0.2	0.1	0.2
H13	-0.337	1.920	0.183	0.4	-0.5	-0.4
H14	2.067	1.365	0.054	-0.3	0.3	0.3
H15	1.681	-0.287	-0.447	0.1	-0.1	0.0
H16	1.075	0.911	2.308	0.3	-0.2	-0.3
H17	1.420	-0.793	1.977	-0.4	0.0	0.0
H18	-1.436	0.440	1.924	63.1	-33.0	-55.9
H19	-0.216	-1.861	-0.006	0.4	1.2	0.1